**Bond lengths and angles of Brc1ccc2c(Br)c[nH]c2c1, computed (isolated molecules, atoms numbered as in the SMILES, hydrogens last)**

bond: length (Å)
Br1-C2: 1.891
C2:C3: 1.405
C3:C4: 1.382
C4:C5: 1.399
C5:C6: 1.428
C6-Br7: 1.865
C6:C8: 1.364
C8:N9: 1.378
N9:C10: 1.372
C10:C11: 1.396
C11:C2: 1.380
C10:C5: 1.411
C3-H12: 1.079
C4-H13: 1.081
C8-H14: 1.075
N9-H15: 1.002
C11-H16: 1.080

angle: value (degrees)
Br1-C2-C3: 118.4
Br1-C2-C11: 118.7
C3-C2-C11: 123.0
C2-C3-C4: 120.0
C3-C4-C5: 118.8
C4-C5-C6: 134.3
C4-C5-C10: 119.7
C6-C5-C10: 106.0
C5-C6-Br7: 125.7
C5-C6-C8: 108.2
Br7-C6-C8: 126.1
C6-C8-N9: 108.6
C8-N9-C10: 109.4
N9-C10-C11: 130.0